Calculated geometry (gas phase, Å, at the energy minimum)

C[C@H](/C=C(\NC1CCCCC1)c1nnn[nH]1)C[Si](C)(C)C, C15H29N5Si:

50
C[C@H](/C=C(\NC1CCCCC1)c1nnn[nH]1)C[Si](C)(C)C C15H29N5Si
H 1.9283 -1.6055 4.5012
H 0.2873 3.8148 -1.6882
H -0.1330 -1.1601 3.5784
C -0.7231 -1.6326 2.7933
Si 2.5604 -0.8017 2.2181
H 4.0792 -0.3404 0.3126
H 1.8944 1.4886 1.5276
H -1.9267 2.8704 -0.6546
H -3.1967 2.3237 -1.7389
H -1.7653 2.8026 -3.7024
C -2.1140 2.3924 -1.6229
C 1.2397 -1.6579 1.1802
H -4.1956 -0.5654 -1.9538
H 0.4415 3.8745 -3.4357
H 3.6307 -1.1607 4.4147
N -3.3438 -3.3234 -2.9646
H 1.5001 -1.4702 0.1330
N -2.3508 -3.0892 -2.0674
C 0.6168 1.8929 -2.5902
C 2.0767 0.9877 2.4806
H 1.3196 -2.7428 1.3124
H -0.2691 -0.1409 1.3284
H 1.1728 1.0794 3.0854
C 0.0196 3.2955 -2.6134
H 4.4366 -1.9083 1.0327
C 4.1628 -0.8765 1.2594
H 0.2499 1.5140 -0.5022
H -1.9226 4.2425 -2.7140
H 2.8723 1.5315 2.9923
C -2.6038 -1.9032 -1.5509
H 0.4154 0.0480 -1.4658
H -1.9112 0.6215 0.3781
H -1.7649 -1.3442 2.9304
N -4.1703 -2.3334 -3.0165
C 2.8158 -1.6407 3.8696
C -1.5167 0.9939 -1.5944
C -1.4994 3.2378 -2.7345
C -0.2209 -1.2307 1.4067
H 1.7000 1.9401 -2.4718
H -0.6527 -2.7135 2.9237
N -3.7153 -1.4297 -2.1340
H -1.7614 0.4908 -2.5361
C -1.0819 -1.8362 0.3419
N -2.1513 0.2152 -0.5166
H -1.0613 -2.9169 0.2516
H 0.4252 1.4017 -3.5489
C -1.8647 -1.1729 -0.5219
H 4.9834 -0.4320 1.8244
C 0.0036 1.0590 -1.4694
H 3.0845 -2.6894 3.7323

Rotational constants (GHz): 0.326, 0.172, 0.129

C=C[C@H](C)S(=O)(=O)[C@]1(O)CCCC[C@H]1N(N)C[N+](=O)[O-], C11H21N3O5S:

41
C=C[C@H](C)S(=O)(=O)[C@]1(O)CCCC[C@H]1N(N)C[N+](=O)[O-] C11H21N3O5S
O -2.1760 0.4079 -0.1768
H 0.2335 -1.8068 1.2888
C 2.9227 -1.4098 0.9240
O -0.6082 2.9224 4.0450
C -0.8193 1.2553 -2.8156
H -2.6080 1.8922 -3.7545
C -1.6113 2.1390 -3.4196
N -0.5186 2.2198 3.0582
H 2.0027 -1.1082 2.8604
H 2.2815 0.3598 1.9185
C 1.4576 -0.8140 -1.0049
H 3.2030 0.2710 -0.3827
H 1.0275 0.8800 3.4308
H 0.1614 1.5671 -2.4828
C 2.8747 -0.7675 -0.4512
C 0.4413 -0.1529 -0.0729
N -1.6948 -0.6651 2.4851
H -2.2711 -0.3991 1.6951
S -1.2346 -0.5130 -0.7621
O -0.7428 2.5851 1.9131
H -1.6408 -1.6769 2.5149
H 3.9318 -1.3689 1.3340
N -0.4011 -0.1352 2.3113
C 1.9648 -0.6835 1.8561
H -2.7502 -1.6384 -2.8339
H 1.1563 -1.8523 -1.1612
H -3.3507 0.0123 -2.6249
C -0.0434 0.7549 3.3126
C -1.1953 -0.1700 -2.5400
H -2.5786 -0.4624 -4.1457
H 0.0323 1.6293 0.5655
O 0.6511 1.2188 -0.0681
H -0.5189 0.5317 4.2624
H -0.4321 -0.8475 -2.9260
H 3.5445 -1.2767 -1.1443
H -1.2698 3.1496 -3.5875
C 0.5180 -0.7528 1.3639
C -2.5616 -0.5936 -3.0655
O -1.4480 -1.9317 -0.6039
H 1.4245 -0.3044 -1.9671
H 2.6460 -2.4653 0.8516

Rotational constants (GHz): 0.427, 0.267, 0.220